## Electron affinities of radicals (computed, isolated molecules, 298.15 K, machine-learned potential, ±2 kJ/mol)

| radical | anion | electron affinity (kJ/mol) |
| --- | --- | --- |
| CCN([NH])c1cnco1 | CCN([NH-])c1cnco1 | 81 |
| CCN([NH])c1ncno1 | CCN([NH-])c1ncno1 | 116 |